Computed bonds broken and formed (gas phase, 298.15 K, bond dissociation enthalpies in kJ/mol, machine-learned potential, ±2 kJ/mol):

CSC(C)(C)CC(C)(C)C + F (hydrogen fluoride) -> CF (fluoromethane) + CSC(C)CC(C)(C)C: ΔH 53 kJ/mol
  broken: C-C in CSC(C)(C)CC(C)(C)C 322, F-H in F (hydrogen fluoride) 570
  formed: C-F in CF (fluoromethane) 461, C-H in CSC(C)CC(C)(C)C 378

C=C=CC + BrBr (bromine) -> CBr (bromomethane) + C=C=CBr: ΔH -7 kJ/mol
  broken: C-C in C=C=CC 335, Br-Br in BrBr (bromine) 192
  formed: C-Br in CBr (bromomethane) 294, C-Br in C=C=CBr 240

CCc1ccccc1C1CC1 + OO (hydrogen peroxide) -> Oc1ccccc1C1CC1 + CCO (ethanol): ΔH -231 kJ/mol
  broken: C-C in CCc1ccccc1C1CC1 420, O-O in OO (hydrogen peroxide) 210
  formed: C-O in Oc1ccccc1C1CC1 468, C-O in CCO (ethanol) 393

COC(=O)CC(C)(C)CO + C (methane) -> CC (ethane) + COC(=O)CC(C)CO: ΔH 24 kJ/mol
  broken: C-C in COC(=O)CC(C)(C)CO 369, C-H in C (methane) 438
  formed: C-C in CC (ethane) 377, C-H in COC(=O)CC(C)CO 406